Computed vibrations (gas phase, harmonic):

F/C=C/c1ccco1, C6H5FO:

Harmonic vibrations (cm^-1): 96, 141, 172, 359, 400, 431, 604, 680, 745, 793, 807, 840, 878, 899, 931, 949, 1032, 1099, 1146, 1185, 1227, 1285, 1304, 1333, 1426, 1538, 1613, 1726, 3210, 3237, 3260, 3271, 3295
Zero-point energy: 2.598 eV
Entropy at 298.15 K (vibrations below 60 cm^-1 counted as 60): 344.7 J/(mol K)
Rotational constants (GHz): 7.861, 1.088, 0.956

F/C=C\c1ccco1, C6H5FO:

Harmonic vibrations (cm^-1): 69, 150, 199, 316, 487, 595, 608, 680, 748, 764, 808, 828, 884, 901, 912, 953, 1035, 1051, 1112, 1170, 1228, 1257, 1277, 1402, 1436, 1533, 1620, 1714, 3215, 3246, 3264, 3284, 3295
Zero-point energy: 2.606 eV
Entropy at 298.15 K (vibrations below 60 cm^-1 counted as 60): 343.7 J/(mol K)
Rotational constants (GHz): 5.718, 1.388, 1.117